Bond lengths and angles (calculated, isolated molecules, atoms numbered as in the SMILES, hydrogens last):

**C[C@@](C#N)(CCl)[C@@]1(NN)S[C@@](Br)(CN)CC[C@@H]1OC(F)(F)F**

| bond | length (Å) |
| --- | --- |
| C1-C2 | 1.541 |
| C2-C3 | 1.473 |
| C3#N4 | 1.156 |
| C2-C5 | 1.543 |
| C5-Cl6 | 1.784 |
| C2-C7 | 1.589 |
| C7-N8 | 1.438 |
| N8-N9 | 1.424 |
| C7-S10 | 1.868 |
| S10-C11 | 1.795 |
| C11-Br12 | 2.010 |
| C11-C13 | 1.531 |
| C13-N14 | 1.453 |
| C11-C15 | 1.515 |
| C15-C16 | 1.518 |
| C16-C17 | 1.522 |
| C17-O18 | 1.443 |
| O18-C19 | 1.343 |
| C19-F20 | 1.322 |
| C19-F21 | 1.341 |
| C19-F22 | 1.331 |
| C17-C7 | 1.543 |
| C1-H23 | 1.088 |
| C1-H24 | 1.085 |
| C1-H25 | 1.087 |
| C5-H26 | 1.080 |
| C5-H27 | 1.083 |
| N8-H28 | 1.012 |
| N9-H29 | 1.017 |
| N9-H30 | 1.011 |
| C13-H31 | 1.094 |
| C13-H32 | 1.092 |
| N14-H33 | 1.010 |
| N14-H34 | 1.011 |
| C15-H35 | 1.094 |
| C15-H36 | 1.088 |
| C16-H37 | 1.088 |
| C16-H38 | 1.091 |
| C17-H39 | 1.088 |

| angle | value (degrees) |
| --- | --- |
| C1-C2-C3 | 106.5 |
| C1-C2-C5 | 108.9 |
| C1-C2-C7 | 114.4 |
| C3-C2-C5 | 109.8 |
| C3-C2-C7 | 108.5 |
| C5-C2-C7 | 108.6 |
| C2-C3-N4 | 177.7 |
| C2-C5-Cl6 | 111.6 |
| C2-C7-N8 | 110.2 |
| C2-C7-S10 | 105.5 |
| C2-C7-C17 | 112.1 |
| N8-C7-S10 | 114.1 |
| N8-C7-C17 | 108.6 |
| S10-C7-C17 | 106.3 |

**C[C@@](C#N)(C[Si](C)(C)C)c1ncccc1S(C)(=O)=O**

| bond | length (Å) |
| --- | --- |
| C1-C2 | 1.540 |
| C2-C3 | 1.473 |
| C3#N4 | 1.157 |
| C2-C5 | 1.548 |
| C5-Si6 | 1.891 |
| Si6-C7 | 1.870 |
| Si6-C8 | 1.868 |
| Si6-C9 | 1.869 |
| C2-C10 | 1.538 |
| C10:N11 | 1.336 |
| N11:C12 | 1.332 |
| C12:C13 | 1.384 |
| C13:C14 | 1.384 |
| C14:C15 | 1.394 |
| C15-S16 | 1.792 |
| S16-C17 | 1.762 |
| S16=O18 | 1.431 |
| S16=O19 | 1.434 |
| C15:C10 | 1.412 |
| C1-H20 | 1.084 |
| C1-H21 | 1.089 |
| C1-H22 | 1.087 |
| C5-H23 | 1.094 |
| C5-H24 | 1.090 |
| C7-H25 | 1.091 |
| C7-H26 | 1.092 |
| C7-H27 | 1.092 |
| C8-H28 | 1.091 |
| C8-H29 | 1.091 |
| C8-H30 | 1.091 |
| C9-H31 | 1.090 |
| C9-H32 | 1.092 |
| C9-H33 | 1.091 |
| C12-H34 | 1.083 |
| C13-H35 | 1.079 |
| C14-H36 | 1.080 |
| C17-H37 | 1.086 |
| C17-H38 | 1.089 |
| C17-H39 | 1.085 |

| angle | value (degrees) |
| --- | --- |
| C1-C2-C3 | 104.5 |
| C1-C2-C5 | 109.1 |
| C1-C2-C10 | 110.4 |
| C3-C2-C5 | 110.3 |
| C3-C2-C10 | 110.2 |
| C5-C2-C10 | 112.1 |
| C2-C3-N4 | 174.7 |
| C2-C5-Si6 | 121.0 |
| C5-Si6-C7 | 111.2 |
| C5-Si6-C8 | 104.1 |
| C5-Si6-C9 | 113.6 |
| C7-Si6-C8 | 108.6 |
| C7-Si6-C9 | 109.6 |
| C8-Si6-C9 | 109.5 |

**C[C@@](C#N)(c1cncnn1)c1ncnc(/C=C/O)c1S(C)(=O)=O**

| bond | length (Å) |
| --- | --- |
| C1-C2 | 1.544 |
| C2-C3 | 1.471 |
| C3#N4 | 1.157 |
| C2-C5 | 1.518 |
| C5:C6 | 1.401 |
| C6:N7 | 1.316 |
| N7:C8 | 1.343 |
| C8:N9 | 1.323 |
| N9:N10 | 1.337 |
| C2-C11 | 1.544 |
| C11:N12 | 1.326 |
| N12:C13 | 1.332 |
| C13:N14 | 1.315 |
| N14:C15 | 1.348 |
| C15-C16 | 1.457 |
| C16=C17 | 1.344 |
| C17-O18 | 1.343 |
| C15:C19 | 1.416 |
| C19-S20 | 1.787 |
| S20-C21 | 1.763 |
| S20=O22 | 1.432 |
| S20=O23 | 1.432 |
| N10:C5 | 1.319 |
| C19:C11 | 1.411 |
| C1-H24 | 1.086 |
| C1-H25 | 1.089 |
| C1-H26 | 1.085 |
| C6-H27 | 1.083 |
| C8-H28 | 1.080 |
| C13-H29 | 1.082 |
| C16-H30 | 1.078 |
| C17-H31 | 1.079 |
| O18-H32 | 0.962 |
| C21-H33 | 1.087 |
| C21-H34 | 1.088 |
| C21-H35 | 1.087 |

| angle | value (degrees) |
| --- | --- |
| C1-C2-C3 | 106.1 |
| C1-C2-C5 | 106.4 |
| C1-C2-C11 | 110.9 |
| C3-C2-C5 | 112.6 |
| C3-C2-C11 | 108.9 |
| C5-C2-C11 | 111.7 |
| C2-C3-N4 | 174.5 |
| C2-C5-C6 | 123.0 |
| C2-C5-N10 | 115.2 |
| C6-C5-N10 | 121.6 |
| C5-C6-N7 | 120.4 |
| C6-N7-C8 | 114.6 |
| N7-C8-N9 | 127.1 |
| C8-N9-N10 | 117.7 |

**C[C@@H](C#N)[C@@H]1CC[C@@H](NC(=O)c2csnn2)[C@H]1B(O)O**

| bond | length (Å) |
| --- | --- |
| C1-C2 | 1.529 |
| C2-C3 | 1.469 |
| C3#N4 | 1.157 |
| C2-C5 | 1.532 |
| C5-C6 | 1.530 |
| C6-C7 | 1.520 |
| C7-C8 | 1.526 |
| C8-N9 | 1.454 |
| N9-C10 | 1.341 |
| C10=O11 | 1.229 |
| C10-C12 | 1.485 |
| C12:C13 | 1.369 |
| C13:S14 | 1.680 |
| S14:N15 | 1.685 |
| N15:N16 | 1.284 |
| C8-C17 | 1.565 |
| C17-B18 | 1.587 |
| B18-O19 | 1.360 |
| B18-O20 | 1.364 |
| C17-C5 | 1.547 |
| N16:C12 | 1.365 |
| C1-H21 | 1.089 |
| C1-H22 | 1.088 |
| C1-H23 | 1.088 |
| C2-H24 | 1.094 |
| C5-H25 | 1.093 |
| C6-H26 | 1.094 |
| C6-H27 | 1.088 |
| C7-H28 | 1.089 |
| C7-H29 | 1.094 |
| C8-H30 | 1.090 |
| N9-H31 | 1.008 |
| C13-H32 | 1.076 |
| C17-H33 | 1.095 |
| O19-H34 | 0.965 |
| O20-H35 | 0.960 |

| angle | value (degrees) |
| --- | --- |
| C1-C2-C3 | 109.8 |
| C1-C2-C5 | 113.4 |
| C3-C2-C5 | 109.3 |
| C2-C3-N4 | 178.7 |
| C2-C5-C6 | 113.6 |
| C2-C5-C17 | 112.9 |
| C6-C5-C17 | 105.0 |
| C5-C6-C7 | 102.7 |
| C6-C7-C8 | 103.2 |
| C7-C8-N9 | 110.7 |
| C7-C8-C17 | 105.4 |
| N9-C8-C17 | 116.0 |
| C8-N9-C10 | 121.9 |
| N9-C10-O11 | 123.9 |

**C[C@@H](C#N)[C@@H]1CC[C@H](NC(=O)c2csnn2)[C@@H]1B(O)O**

| bond | length (Å) |
| --- | --- |
| C1-C2 | 1.533 |
| C2-C3 | 1.468 |
| C3#N4 | 1.157 |
| C2-C5 | 1.546 |
| C5-C6 | 1.535 |
| C6-C7 | 1.541 |
| C7-C8 | 1.541 |
| C8-N9 | 1.444 |
| N9-C10 | 1.347 |
| C10=O11 | 1.221 |
| C10-C12 | 1.491 |
| C12:C13 | 1.370 |
| C13:S14 | 1.680 |
| S14:N15 | 1.686 |
| N15:N16 | 1.285 |
| C8-C17 | 1.543 |
| C17-B18 | 1.585 |
| B18-O19 | 1.360 |
| B18-O20 | 1.369 |
| C17-C5 | 1.545 |
| N16:C12 | 1.365 |
| C1-H21 | 1.088 |
| C1-H22 | 1.087 |
| C1-H23 | 1.088 |
| C2-H24 | 1.092 |
| C5-H25 | 1.094 |
| C6-H26 | 1.089 |
| C6-H27 | 1.089 |
| C7-H28 | 1.088 |
| C7-H29 | 1.088 |
| C8-H30 | 1.089 |
| N9-H31 | 1.009 |
| C13-H32 | 1.076 |
| C17-H33 | 1.093 |
| O19-H34 | 0.961 |
| O20-H35 | 0.961 |

| angle | value (degrees) |
| --- | --- |
| C1-C2-C3 | 109.3 |
| C1-C2-C5 | 116.0 |
| C3-C2-C5 | 108.6 |
| C2-C3-N4 | 175.3 |
| C2-C5-C6 | 115.0 |
| C2-C5-C17 | 117.4 |
| C6-C5-C17 | 103.7 |
| C5-C6-C7 | 105.0 |
| C6-C7-C8 | 105.7 |
| C7-C8-N9 | 113.0 |
| C7-C8-C17 | 105.5 |
| N9-C8-C17 | 114.8 |
| C8-N9-C10 | 122.6 |
| N9-C10-O11 | 125.4 |

**C[C@@H](C#N)[C@@H]1CC[C@H](NC(=O)c2csnn2)[C@H]1B(O)O**

| bond | length (Å) |
| --- | --- |
| C1-C2 | 1.528 |
| C2-C3 | 1.469 |
| C3#N4 | 1.157 |
| C2-C5 | 1.537 |
| C5-C6 | 1.550 |
| C6-C7 | 1.526 |
| C7-C8 | 1.524 |
| C8-N9 | 1.451 |
| N9-C10 | 1.337 |
| C10=O11 | 1.231 |
| C10-C12 | 1.484 |
| C12:C13 | 1.370 |
| C13:S14 | 1.680 |
| S14:N15 | 1.686 |
| N15:N16 | 1.284 |
| C8-C17 | 1.536 |
| C17-B18 | 1.585 |
| B18-O19 | 1.372 |
| B18-O20 | 1.350 |
| C17-C5 | 1.553 |
| N16:C12 | 1.364 |
| C1-H21 | 1.089 |
| C1-H22 | 1.088 |
| C1-H23 | 1.089 |
| C2-H24 | 1.091 |
| C5-H25 | 1.091 |
| C6-H26 | 1.089 |
| C6-H27 | 1.090 |
| C7-H28 | 1.089 |
| C7-H29 | 1.093 |
| C8-H30 | 1.092 |
| N9-H31 | 1.009 |
| C13-H32 | 1.076 |
| C17-H33 | 1.098 |
| O19-H34 | 0.960 |
| O20-H35 | 0.974 |

| angle | value (degrees) |
| --- | --- |
| C1-C2-C3 | 110.5 |
| C1-C2-C5 | 112.6 |
| C3-C2-C5 | 109.5 |
| C2-C3-N4 | 177.6 |
| C2-C5-C6 | 114.1 |
| C2-C5-C17 | 111.9 |
| C6-C5-C17 | 106.0 |
| C5-C6-C7 | 105.6 |
| C6-C7-C8 | 103.3 |
| C7-C8-N9 | 111.3 |
| C7-C8-C17 | 103.6 |
| N9-C8-C17 | 114.6 |
| C8-N9-C10 | 123.4 |
| N9-C10-O11 | 124.6 |